Calculated positions (Å), a relaxed molecule. Atoms in the order of the SMILES, hydrogens last

CC#C/C=C\N(C)CCc1ccccc1

Double bond: C4=C5
Triple bond: C2#C3
Aromatic bonds: C10:C11, C10:C15, C11:C12, C12:C13, C13:C14, C14:C15

Angles: C1–C2–C3 178°, C2–C3–C4 176°, C3–C4–C5 129°, C4–C5–N6 131°, C5–N6–C7 117°, C5–N6–C8 121°, C7–N6–C8 115°, N6–C8–C9 113°, C8–C9–C10 111°, C9–C10–C11 121°, C9–C10–C15 121°, C11–C10–C15 118°, C10–C11–C12 121°, C11–C12–C13 120°, C12–C13–C14 120°, C13–C14–C15 120°, C10–C15–C14 121°

C4=C5 Z: C3 and N6 on the same side

atom x y z
C1 -1.203 -1.464 -3.031
C2 -0.017 -1.737 -2.225
C3 0.970 -1.928 -1.550
C4 2.146 -2.235 -0.811
C5 2.816 -1.469 0.084
N6 2.594 -0.191 0.525
C7 3.273 0.206 1.743
C8 1.329 0.473 0.276
C9 0.190 -0.034 1.172
C10 -1.101 0.660 0.845
C11 -1.323 1.977 1.252
C12 -2.496 2.641 0.915
C13 -3.471 1.994 0.161
C14 -3.263 0.682 -0.248
C15 -2.086 0.023 0.091
H16 -2.028 -2.117 -2.747
H17 -0.998 -1.622 -4.089
H18 -1.528 -0.433 -2.895
H19 2.585 -3.203 -1.006
H20 3.707 -1.910 0.512
H21 3.333 1.293 1.781
H22 2.765 -0.144 2.647
H23 4.285 -0.191 1.743
H24 1.057 0.334 -0.767
H25 1.478 1.542 0.441
H26 0.449 0.139 2.218
H27 0.085 -1.109 1.026
H28 -0.571 2.485 1.845
H29 -2.653 3.659 1.243
H30 -4.385 2.508 -0.099
H31 -4.017 0.170 -0.830
H32 -1.923 -1.000 -0.225